## Calculated vibrations (gas phase, harmonic)

### O=S(=O)(c1ccc2cnncc2c1)c1cncnn1, C11H7N5O2S

Harmonic vibrations (cm^-1): 24, 29, 46, 102, 134, 152, 172, 199, 241, 281, 298, 307, 358, 373, 388, 431, 476, 486, 508, 523, 559, 596, 634, 657, 668, 682, 778, 790, 797, 814, 837, 886, 907, 942, 945, 949, 966, 978, 994, 1015, 1035, 1073, 1098, 1110, 1165, 1170, 1204, 1214, 1235, 1274, 1289, 1329, 1335, 1383, 1395, 1413, 1417, 1437, 1460, 1514, 1545, 1589, 1598, 1626, 1666, 3170, 3171, 3195, 3198, 3207, 3216, 3223
Zero-point energy: 111.3 kcal/mol
Entropy at 298.15 K (vibrations below 60 cm^-1 counted as 60): 507.7 J/(mol K)
Rotational constants (GHz): 0.723, 0.204, 0.195

### C=C(O)CCOC, C5H10O2

Harmonic vibrations (cm^-1): 64, 88, 154, 236, 243, 304, 365, 470, 484, 582, 652, 742, 814, 832, 859, 983, 998, 1039, 1097, 1163, 1188, 1206, 1254, 1284, 1295, 1379, 1397, 1418, 1456, 1472, 1484, 1501, 1513, 1530, 1738, 2996, 3009, 3034, 3050, 3071, 3115, 3149, 3175, 3273, 3705
Zero-point energy: 92.7 kcal/mol
Entropy at 298.15 K (vibrations below 60 cm^-1 counted as 60): 368.6 J/(mol K)
Rotational constants (GHz): 5.863, 1.507, 1.298